# Bond lengths and angles, calculated (isolated molecules, atoms numbered as in the SMILES, hydrogens last)

## Cc1ccc([C@@H]2N[C@@H]2CC(=O)O)cc1

bond     length (Å)
C1-C2    1.503
C2:C3    1.396
C3:C4    1.388
C4:C5    1.396
C5-C6    1.488
C6-N7    1.470
N7-C8    1.468
C8-C9    1.498
C9-C10   1.503
C10=O11  1.204
C10-O12  1.348
C5:C13   1.391
C13:C14  1.392
C14:C2   1.392
C8-C6    1.484
C1-H15   1.091
C1-H16   1.088
C1-H17   1.089
C3-H18   1.083
C4-H19   1.083
C6-H20   1.083
N7-H21   1.012
C8-H22   1.082
C9-H23   1.091
C9-H24   1.090
O12-H25  0.965
C13-H26  1.081
C14-H27  1.083

angle      value (degrees)
C1-C2-C3   120.7
C1-C2-C14  121.1
C3-C2-C14  118.1
C2-C3-C4   121.0
C3-C4-C5   120.5
C4-C5-C6   119.4
C4-C5-C13  118.9
C6-C5-C13  121.8
C5-C6-N7   117.4
C5-C6-C8   121.6
N7-C6-C8   59.6
C6-N7-C8   60.7
N7-C8-C9   115.7
N7-C8-C6   59.7

## CC(=O)[C@@H]1O[C@@H]1c1ccccc1

bond     length (Å)
C1-C2    1.499
C2=O3    1.212
C2-C4    1.502
C4-O5    1.428
O5-C6    1.425
C6-C7    1.489
C7:C8    1.393
C8:C9    1.390
C9:C10   1.391
C10:C11  1.391
C11:C12  1.391
C6-C4    1.473
C12:C7   1.393
C1-H13   1.090
C1-H14   1.090
C1-H15   1.085
C4-H16   1.084
C6-H17   1.086
C8-H18   1.081
C9-H19   1.081
C10-H20  1.080
C11-H21  1.081
C12-H22  1.082

angle      value (degrees)
C1-C2-O3   123.5
C1-C2-C4   118.6
O3-C2-C4   117.9
C2-C4-O5   118.5
C2-C4-C6   121.3
O5-C4-C6   58.8
C4-O5-C6   62.1
O5-C6-C7   117.5
O5-C6-C4   59.0
C7-C6-C4   122.8
C6-C7-C8   120.2
C6-C7-C12  120.0
C8-C7-C12  119.8
C7-C8-C9   120.0

## CC(=O)[C@@H]1O[C@H]1c1ccccc1

bond     length (Å)
C1-C2    1.502
C2=O3    1.211
C2-C4    1.497
C4-O5    1.428
O5-C6    1.422
C6-C7    1.483
C7:C8    1.392
C8:C9    1.390
C9:C10   1.390
C10:C11  1.391
C11:C12  1.389
C6-C4    1.477
C12:C7   1.393
C1-H13   1.089
C1-H14   1.085
C1-H15   1.090
C4-H16   1.084
C6-H17   1.086
C8-H18   1.082
C9-H19   1.081
C10-H20  1.080
C11-H21  1.081
C12-H22  1.081

angle      value (degrees)
C1-C2-O3   123.4
C1-C2-C4   117.5
O3-C2-C4   119.1
C2-C4-O5   117.3
C2-C4-C6   120.4
O5-C4-C6   58.6
C4-O5-C6   62.5
O5-C6-C7   117.5
O5-C6-C4   59.0
C7-C6-C4   121.0
C6-C7-C8   119.5
C6-C7-C12  120.8
C8-C7-C12  119.7
C7-C8-C9   120.2

## C[C@@H]1O[C@H]1N

bond    length (Å)
C1-C2   1.496
C2-O3   1.441
O3-C4   1.443
C4-N5   1.411
C4-C2   1.453
C1-H6   1.089
C1-H7   1.088
C1-H8   1.090
C2-H9   1.087
C4-H10  1.083
N5-H11  1.010
N5-H12  1.010

angle     value (degrees)
C1-C2-O3  116.4
C1-C2-C4  123.0
O3-C2-C4  59.8
C2-O3-C4  60.5
O3-C4-N5  119.7
O3-C4-C2  59.7
N5-C4-C2  121.9

## C1CN1

bond   length (Å)
C1-C2  1.476
C2-N3  1.470
N3-C1  1.470
C1-H4  1.081
C1-H5  1.079
C2-H6  1.079
C2-H7  1.081
N3-H8  1.012

angle     value (degrees)
C2-C1-N3  59.9
C1-C2-N3  59.9
C2-N3-C1  60.3